Calculated bond lengths and angles (gas phase, atoms numbered as in the SMILES, hydrogens last)

CS/C=C\C=C/SC

bond    length (Å)
C1-S2   1.801
S2-C3   1.746
C3=C4   1.346
C4-C5   1.445
C5=C6   1.346
C6-S7   1.746
S7-C8   1.801
C1-H9   1.087
C1-H10  1.088
C1-H11  1.086
C3-H12  1.083
C4-H13  1.083
C5-H14  1.084
C6-H15  1.083
C8-H16  1.087
C8-H17  1.086
C8-H18  1.088

angle     value (degrees)
C1-S2-C3  99.3
S2-C3-C4  124.2
C3-C4-C5  124.6
C4-C5-C6  124.7
C5-C6-S7  124.2
C6-S7-C8  99.4

CS/C=C\C=C\SC

bond    length (Å)
C1-S2   1.801
S2-C3   1.747
C3=C4   1.346
C4-C5   1.445
C5=C6   1.345
C6-S7   1.743
S7-C8   1.802
C1-H9   1.087
C1-H10  1.088
C1-H11  1.087
C3-H12  1.083
C4-H13  1.083
C5-H14  1.084
C6-H15  1.085
C8-H16  1.087
C8-H17  1.087
C8-H18  1.088

angle     value (degrees)
C1-S2-C3  99.2
S2-C3-C4  124.4
C3-C4-C5  125.0
C4-C5-C6  122.6
C5-C6-S7  123.2
C6-S7-C8  99.8

CS/C=C/C=C/[N+](=O)[O-]

bond    length (Å)
C1-S2   1.801
S2-C3   1.733
C3=C4   1.347
C4-C5   1.438
C5=C6   1.338
C6-N7   1.446
N7=O8   1.224
N7-O9   1.227
C1-H10  1.087
C1-H11  1.087
C1-H12  1.087
C3-H13  1.084
C4-H14  1.084
C5-H15  1.083
C6-H16  1.077

angle     value (degrees)
C1-S2-C3  100.0
S2-C3-C4  123.8
C3-C4-C5  121.2
C4-C5-C6  123.3
C5-C6-N7  120.5
C6-N7-O8  119.3
C6-N7-O9  115.9
O8-N7-O9  124.8

CS/C=C\C=C\[N+](=O)[O-]

bond    length (Å)
C1-S2   1.802
S2-C3   1.738
C3=C4   1.348
C4-C5   1.441
C5=C6   1.337
C6-N7   1.448
N7=O8   1.227
N7-O9   1.223
C1-H10  1.087
C1-H11  1.086
C1-H12  1.087
C3-H13  1.083
C4-H14  1.082
C5-H15  1.083
C6-H16  1.077

angle     value (degrees)
C1-S2-C3  99.6
S2-C3-C4  125.0
C3-C4-C5  123.8
C4-C5-C6  122.6
C5-C6-N7  120.7
C6-N7-O8  115.8
C6-N7-O9  119.3
O8-N7-O9  124.9

CS/C=C/C=C\c1ccc(C#N)cc1

bond     length (Å)
C1-S2    1.802
S2-C3    1.740
C3=C4    1.345
C4-C5    1.447
C5=C6    1.348
C6-C7    1.468
C7:C8    1.400
C8:C9    1.385
C9:C10   1.397
C10-C11  1.434
C11#N12  1.158
C10:C13  1.396
C13:C14  1.386
C14:C7   1.400
C1-H15   1.087
C1-H16   1.088
C1-H17   1.087
C3-H18   1.085
C4-H19   1.083
C5-H20   1.084
C6-H21   1.084
C8-H22   1.082
C9-H23   1.080
C13-H24  1.080
C14-H25  1.080

angle        value (degrees)
C1-S2-C3     99.9
S2-C3-C4     123.3
C3-C4-C5     121.7
C4-C5-C6     127.3
C5-C6-C7     127.3
C6-C7-C8     119.0
C6-C7-C14    122.6
C8-C7-C14    118.4
C7-C8-C9     121.2
C8-C9-C10    119.6
C9-C10-C11   120.0
C9-C10-C13   119.9
C11-C10-C13  120.1
C10-C11-N12  179.9